## Calculated geometry (gas phase, Å, at the energy minimum)

18
C4H9NO3S
N -0.69 0.86 0.94
H -0.16 0.49 -1.84
H -1.70 0.86 0.87
H 0.27 1.72 -3.04
C -0.08 -0.34 0.83
H 1.08 1.87 0.75
H 1.43 1.28 -1.77
O 0.20 -2.91 -0.38
H 1.00 -2.38 -0.41
C -0.39 -2.65 0.84
O -0.99 -1.34 0.88
C 0.38 1.42 -2.00
H -0.27 2.86 1.35
S -0.32 2.75 -1.00
O 1.11 -0.52 0.72
H 0.32 -2.71 1.66
C 0.02 2.08 0.64
H -1.22 -3.33 0.97
SMILES: CSCNC(=O)OCO